Bond lengths and angles (computed, isolated molecules, atoms numbered as in the SMILES, hydrogens last)

C=C/C=C/C(=O)C(C)(C)C:

| bond | length (Å) |
| --- | --- |
| C1=C2 | 1.339 |
| C2-C3 | 1.449 |
| C3=C4 | 1.343 |
| C4-C5 | 1.487 |
| C5=O6 | 1.216 |
| C5-C7 | 1.528 |
| C7-C8 | 1.532 |
| C7-C9 | 1.522 |
| C7-C10 | 1.532 |

| angle | value (degrees) |
| --- | --- |
| C1-C2-C3 | 122.9 |
| C2-C3-C4 | 123.8 |
| C3-C4-C5 | 120.9 |
| C4-C5-O6 | 120.8 |
| C4-C5-C7 | 117.5 |
| O6-C5-C7 | 121.6 |
| C5-C7-C8 | 108.9 |
| C5-C7-C9 | 109.5 |
| C5-C7-C10 | 109.1 |
| C8-C7-C9 | 109.7 |
| C8-C7-C10 | 109.9 |
| C9-C7-C10 | 109.7 |

C=C/C=C\C(=O)C(F)(F)F:

| bond | length (Å) |
| --- | --- |
| C1=C2 | 1.341 |
| C2-C3 | 1.449 |
| C3=C4 | 1.350 |
| C4-C5 | 1.467 |
| C5=O6 | 1.208 |
| C5-C7 | 1.546 |
| C7-F8 | 1.318 |
| C7-F9 | 1.338 |
| C7-F10 | 1.338 |

| angle | value (degrees) |
| --- | --- |
| C1-C2-C3 | 120.6 |
| C2-C3-C4 | 127.6 |
| C3-C4-C5 | 125.1 |
| C4-C5-O6 | 127.5 |
| C4-C5-C7 | 113.8 |
| O6-C5-C7 | 118.7 |
| C5-C7-F8 | 112.0 |
| C5-C7-F9 | 110.2 |
| C5-C7-F10 | 110.1 |
| F8-C7-F9 | 108.5 |
| F8-C7-F10 | 108.5 |
| F9-C7-F10 | 107.5 |

C=C/C=C/C(=O)C(N)=O:

| bond | length (Å) |
| --- | --- |
| C1=C2 | 1.340 |
| C2-C3 | 1.447 |
| C3=C4 | 1.345 |
| C4-C5 | 1.466 |
| C5=O6 | 1.218 |
| C5-C7 | 1.537 |
| C7-N8 | 1.344 |
| C7=O9 | 1.216 |

| angle | value (degrees) |
| --- | --- |
| C1-C2-C3 | 122.5 |
| C2-C3-C4 | 123.8 |
| C3-C4-C5 | 120.4 |
| C4-C5-O6 | 124.9 |
| C4-C5-C7 | 115.7 |
| O6-C5-C7 | 119.4 |
| C5-C7-N8 | 112.6 |
| C5-C7-O9 | 121.6 |
| N8-C7-O9 | 125.8 |

C=C/C=C/C(=O)C=C:

| bond | length (Å) |
| --- | --- |
| C1=C2 | 1.339 |
| C2-C3 | 1.447 |
| C3=C4 | 1.343 |
| C4-C5 | 1.480 |
| C5=O6 | 1.219 |
| C5-C7 | 1.489 |
| C7=C8 | 1.334 |

| angle | value (degrees) |
| --- | --- |
| C1-C2-C3 | 122.7 |
| C2-C3-C4 | 124.0 |
| C3-C4-C5 | 121.2 |
| C4-C5-O6 | 122.0 |
| C4-C5-C7 | 116.3 |
| O6-C5-C7 | 121.6 |
| C5-C7-C8 | 121.1 |